**Computed proton affinities (gas phase, 298.15 K, ±2 kJ/mol)**

**O=[N+]([O-])C1CCCC(C(F)(F)F)O1**

ion formed	atom	proton affinity (kJ/mol)
O=[N+]([O-])C1CCCC(C(F)(F)F)[OH+]1	O	735

**O=[N+]([O-])C1CCCC(Cc2ccccc2)O1**

ion formed	atom	proton affinity (kJ/mol)
O=[N+]([O-])C1CCCC(Cc2ccccc2)[OH+]1	O	814

**O=[N+]([O-])C1CCCC(F)O1**

ion formed	atom	proton affinity (kJ/mol)
O=[N+]([O-])C1CCCC(F)[OH+]1	O	750

**O=[N+]([O-])C1CCCC(S)O1**

ion formed	atom	proton affinity (kJ/mol)
O=[N+]([O-])C1CCCC(S)[OH+]1	O	789
O=[N+]([O-])C1CCCC([SH2+])O1	S	787